Reaction thermochemistry, computed (isolated molecules, 298.15 K, ±3 kJ/mol)

reaction,heat of reaction (kJ/mol)
COC(C)(OC)C1CC1 + ClCl (chlorine) -> COC(C)(OC)C1(Cl)CC1 + Cl (hydrogen chloride),-122
COC(C)(OC)C1CC1 + C (methane) -> CC1CC1 (methylcyclopropane) + COC(C)OC,29
COC(C)(OC)C1CC1 + [H][H] (hydrogen) -> COC(C)(OC)C(C)C,-152
COC(C)(OC)C1CC1 + ClCl (chlorine) -> COC(C)(OC)C1CC1Cl + Cl (hydrogen chloride),-122
COC(C)(OC)C1CC1 + [H][H] (hydrogen) -> CCCC(C)(OC)OC,-139
COC(C)(OC)C1CCC1 + [H][H] (hydrogen) -> CCC(C)C(C)(OC)OC,-143
COC(C)(OC)C1CCC1 + ClCl (chlorine) -> COC(C)(OC)C1CCC1Cl + Cl (hydrogen chloride),-131
COC(C)(OC)C1CCC1 + [H][H] (hydrogen) -> CCCCC(C)(OC)OC,-140
COC(C)(OC)C1CCC1 + C (methane) -> CC1CCC1 (methylcyclobutane) + COC(C)OC,27
COC(C)(OC)C1CCC1 + ClCl (chlorine) -> COC(C)(OC)C1CC(Cl)C1 + Cl (hydrogen chloride),-136
COC(C)(OC)N(C)C + ClCl (chlorine) -> COC(CCl)(OC)N(C)C + Cl (hydrogen chloride),-110
COC(C)(OC)N(C)C + C (methane) -> CC (ethane) + COC(OC)N(C)C,20
COC(C)(OC)N(C)C + ClCl (chlorine) -> COC(C)(OC)N(C)CCl + Cl (hydrogen chloride),-145
COC(C)(OC)OC(F)(F)F + ClCl (chlorine) -> COC(C)(OCCl)OC(F)(F)F + Cl (hydrogen chloride),-122
COC(C)(OC)OC(F)(F)F + ClCl (chlorine) -> COC(CCl)(OC)OC(F)(F)F + Cl (hydrogen chloride),-99
COC(C)(OC)OC(F)(F)F + C (methane) -> CC (ethane) + COC(OC)OC(F)(F)F,26